**Calculated geometry and vibrations of C[C@H]1C[C@H](NCc2ncccn2)S1, C9H13N3S (isolated molecules, Å, at the energy minimum)**

Vibrational wavenumbers, cm⁻¹: 32, 43, 48, 66, 131, 205, 235, 262, 310, 334, 373, 400, 407, 449, 532, 566, 612, 634, 641, 695, 794, 802, 816, 864, 880, 922, 938, 994, 1002, 1011, 1012, 1027, 1081, 1087, 1095, 1106, 1141, 1167, 1193, 1214, 1216, 1229, 1280, 1298, 1306, 1334, 1357, 1372, 1392, 1414, 1463, 1473, 1481, 1485, 1495, 1500, 1518, 1614, 1622, 3025, 3048, 3072, 3084, 3089, 3102, 3111, 3123, 3132, 3177, 3182, 3222, 3515
Zero-point energy: 5.880 eV
Entropy at 298.15 K (vibrations below 60 cm^-1 counted as 60): 463.5 J/(mol K)
Rotational constants (GHz): 1.368, 0.475, 0.413

26
C[C@H]1C[C@H](NCc2ncccn2)S1
H -1.033 1.875 -0.191
H -2.650 -2.424 2.829
C 0.947 2.082 0.236
H 0.121 0.284 1.945
C -0.593 0.431 1.137
S -0.517 -1.098 0.021
C -2.032 0.080 1.512
C 1.236 0.705 -3.109
H -0.912 -2.093 2.775
C -2.009 -1.388 1.058
C 2.209 -0.275 -2.965
H 2.505 -0.905 -3.789
N 0.854 1.481 -2.098
H 1.595 1.924 1.095
C 1.459 1.264 -0.923
H -1.592 -3.380 1.782
C -1.776 -2.382 2.176
N -0.419 1.733 0.602
H -2.868 -1.678 0.458
H 3.556 -1.129 -1.516
H 0.966 3.136 -0.036
H 0.746 0.874 -4.059
H -2.709 0.667 0.891
C 2.784 -0.397 -1.712
H -2.288 0.243 2.560
N 2.419 0.370 -0.680